Calculated geometry (isolated molecules, Å, at the energy minimum)

**CS[C@@]1(C#N)CS[C@@H](/C=C\c2cc(O)ns2)C1, C11H12N2OS3**

Rotational constants (GHz): 0.685, 0.168, 0.162

29
C11H12N2OS3
N 2.52 -0.66 -1.48
C -2.18 1.63 1.05
H -0.13 0.49 -0.22
C 0.32 -1.12 1.13
C -1.82 2.55 -0.02
C -1.25 3.56 -1.98
C -0.67 -0.26 0.35
C 3.35 -2.46 1.54
H 3.03 -1.77 2.31
H 3.87 -1.93 0.74
S -1.46 -1.43 -0.83
S -1.75 4.25 0.27
H -0.79 4.53 -3.52
C -1.52 2.33 -1.34
C -1.70 0.38 1.21
C 0.98 -2.06 0.12
H -2.90 1.99 1.78
O -0.93 3.60 -3.29
H -0.58 -3.54 -0.05
H -2.09 -0.22 2.02
H -1.53 1.37 -1.83
C -0.18 -2.71 -0.64
S 1.96 -3.39 0.87
H 4.02 -3.19 1.97
H 1.05 -0.50 1.65
H -0.21 -1.73 1.86
C 1.82 -1.29 -0.79
H 0.13 -3.08 -1.62
N -1.33 4.65 -1.27

**CS[C@@]1(C#N)CS[C@H](/C=C/c2cc(O)ns2)C1, C11H12N2OS3**

Rotational constants (GHz): 0.877, 0.125, 0.122

29
C11H12N2OS3
H 2.65 -1.29 2.43
C -0.10 -0.17 2.96
O -0.19 0.33 -6.75
N -1.83 -0.23 -5.22
C -0.63 0.22 -5.48
H -1.68 -0.08 -0.79
C -0.16 -0.65 1.51
H -0.90 0.03 -7.32
H 3.55 -0.44 3.69
C -0.36 -1.27 3.90
C 0.18 0.59 -4.38
H 0.66 -1.33 1.27
S -1.16 1.83 1.51
C -1.20 0.90 3.07
H 2.24 -1.54 4.16
C 2.57 -0.82 3.41
H -2.17 0.41 3.19
N -0.53 -2.15 4.62
C -0.68 0.34 -0.74
S 1.49 0.62 3.38
C -0.49 0.38 -3.21
H -1.09 -1.20 1.36
S -2.06 -0.24 -3.58
H 1.19 0.97 -4.46
H 0.88 0.98 0.56
H 0.99 1.04 -1.79
C -0.13 0.59 0.62
C -0.00 0.62 -1.86
H -1.03 1.56 3.91

**SCOCCl, C2H5ClOS**

Rotational constants (GHz): 7.079, 1.449, 1.365

10
C2H5ClOS
H -0.63 1.34 -1.37
H 1.65 0.03 1.63
H 0.23 -1.00 1.21
Cl 2.07 -1.40 -0.19
S -1.98 -0.28 -0.22
O 0.52 0.73 0.14
H -0.03 -0.33 -1.54
H -2.41 0.85 0.36
C 1.02 -0.35 0.84
C -0.43 0.41 -0.85

**C=C[C@@]12CSCN[C@@H]1CCCC[C@@]2(F)C(C)C, C14H24FNS**

Rotational constants (GHz): 0.581, 0.401, 0.321

41
C14H24FNS
H 0.35 1.99 0.12
H 0.17 -0.81 -2.47
H -2.26 1.61 2.85
H -0.55 1.90 2.63
H 1.67 1.29 -2.06
C 0.38 -0.69 0.14
F -1.84 -0.33 -0.59
H -2.66 1.59 0.46
H -1.80 3.05 0.91
C -0.23 0.18 -2.24
C -1.50 0.36 -3.07
H 1.14 0.94 -3.71
H -1.17 -0.43 3.27
C -0.64 1.68 -0.23
H -1.23 0.40 -4.13
C -1.70 1.97 0.82
H -2.00 1.30 -2.82
N 0.59 -1.73 2.45
H -0.86 2.31 -1.09
C -1.42 1.39 2.20
S 1.30 -3.33 0.34
C 1.81 -0.45 -0.30
H -0.93 -2.42 0.29
C 0.02 -2.16 -0.18
C 2.75 0.28 0.30
H -0.10 -2.32 -1.25
C 1.67 -2.52 1.96
H -1.95 -0.65 1.70
C -0.55 0.23 -0.72
H 0.35 2.21 -2.78
C 0.80 1.22 -2.71
H 2.08 -0.92 -1.24
H 3.72 0.39 -0.15
H 1.88 -3.32 2.66
H 2.60 0.79 1.24
H 0.92 0.26 2.01
H -2.20 -0.45 -2.93
C -1.15 -0.11 2.22
H -0.24 -2.31 2.57
H 2.55 -1.90 1.84
C 0.23 -0.52 1.69

**C=C[C@@]12CSCN[C@@H]1CCCC[C@]2(F)C(C)C, C14H24FNS**

Rotational constants (GHz): 0.601, 0.399, 0.334

41
C14H24FNS
H 2.09 -1.90 -1.57
H 0.94 -2.18 1.24
H 0.92 2.27 -1.59
H 0.61 -2.76 -1.12
H 0.65 2.54 1.43
H -1.76 2.98 0.66
H 2.68 0.76 0.29
H 2.17 -3.35 -0.59
H 0.39 3.86 0.31
C 1.78 0.73 -0.32
C 1.54 -1.63 0.52
H 2.07 0.26 -1.27
H 2.98 -0.88 1.98
C -0.73 -0.27 -1.59
F 0.81 0.20 1.76
C 1.59 -2.45 -0.77
H -0.35 0.67 -1.98
H 3.67 -1.17 0.37
C -1.28 -1.57 0.47
C -1.48 0.91 0.52
S -2.42 -0.53 -2.20
C -3.23 0.78 -1.21
H -4.30 0.60 -1.33
H -1.42 -2.36 -0.26
H -3.00 1.74 -1.65
H -3.26 -0.07 0.62
C 2.95 -1.53 1.11
C 0.86 -0.24 0.41
C 0.36 2.77 0.41
H -1.55 -1.07 2.51
C -1.66 -1.81 1.72
C 1.35 2.17 -0.59
H -2.08 -2.76 2.00
H 3.27 -2.53 1.42
H 2.26 2.77 -0.60
N -2.91 0.78 0.19
H -1.26 2.50 -0.93
C -1.07 2.33 0.13
H -1.41 0.85 1.60
H -0.14 -1.07 -2.04
C -0.64 -0.29 -0.05

**C=C[C@@]12CSCN[C@H]1CCCC[C@@]2(F)C(C)C, C14H24FNS**

Rotational constants (GHz): 0.591, 0.399, 0.319

41
C14H24FNS
H -2.38 0.97 -0.86
C 0.61 -0.64 -1.54
C 0.17 1.76 -0.70
C -0.30 0.32 -0.70
H 2.48 -1.54 -1.83
C 0.83 -0.25 1.55
H -2.55 0.20 0.97
H -1.91 -1.54 2.66
C -1.69 0.31 -1.39
N 0.84 -0.14 -2.90
C -1.65 0.33 1.57
C 1.97 -1.09 -0.97
C 1.60 -1.56 1.53
H -2.27 2.09 2.63
C -0.48 -0.25 0.75
H -2.83 -0.17 3.30
H 2.55 -1.37 2.05
H 1.46 0.55 1.16
H 1.56 3.33 -0.68
S -1.68 0.95 -3.08
H 2.59 -0.25 -0.67
H 1.24 0.80 -2.86
H 2.83 -2.68 0.17
H 1.07 -2.30 2.13
H -0.73 -1.14 -3.78
H 1.12 -2.85 -0.13
C -0.35 -0.12 -3.71
H -0.53 2.02 2.37
F -0.87 -1.60 0.55
H 0.03 -1.55 -1.66
C 1.89 -2.13 0.14
C 1.41 2.26 -0.64
H -0.12 0.24 -4.71
H -0.62 2.49 -0.83
H -2.11 -0.69 -1.37
H -1.60 2.46 1.05
H 0.63 0.02 2.58
H -1.10 -0.27 3.60
C -1.87 -0.47 2.86
C -1.50 1.81 1.92
H 2.30 1.66 -0.55